**Heats of reaction, computed (gas phase, 298.15 K, ±1.2 kcal/mol)**

reaction: type | heat of reaction (kcal/mol) | Gibbs energy of reaction (kcal/mol)
C#CC1(OC(F)(F)F)Cc2cc(C(=O)OC)nnc2C(C)O1 + ClCl (chlorine) -> C#CC1(OC(F)(F)F)OC(C)c2nnc(C(=O)OC)cc2C1Cl + Cl (hydrogen chloride): chlorination of a saturated carbon | -24.9 | -24.1
C#CC1(OC(F)(F)F)Cc2cc(C(=O)OC)nnc2C(C)O1 + C (methane) -> C#C (acetylene) + COC(=O)c1cc2c(nn1)C(C)OC(C)(OC(F)(F)F)C2: exchange of groups with methane | -0.9 | -0.6
C#CC1(OC(F)(F)F)Cc2cc(C(=O)OC)nnc2C(C)O1 + ClCl (chlorine) -> C#CC1(OC(F)(F)F)Cc2c(nnc(C(=O)OC)c2Cl)C(C)O1 + Cl (hydrogen chloride): chlorination of the aromatic ring | -23.9 | -23.4
C#CC1(OC(F)(F)F)Cc2cc(C(=O)OC)nnc2C(C)O1 + ClCl (chlorine) -> C#CC1(OC(F)(F)F)Cc2cc(C(=O)OCCl)nnc2C(C)O1 + Cl (hydrogen chloride): chlorination of a saturated carbon | -27.6 | -26.5